# Computed geometry (isolated molecules, Å, at the energy minimum)

## CS(=O)(=O)[C@@H]1N[C@@H]1C=O, C4H7NO3S

Rotational constants (GHz): 2.358, 1.209, 1.000

16
CS(=O)(=O)[C@@H]1N[C@@H]1C=O C4H7NO3S
C -1.036 -1.308 1.120
S -1.346 -0.083 -0.107
O -1.026 -0.633 -1.397
O -2.632 0.492 0.136
C -0.121 1.155 0.217
N 0.470 1.842 -0.922
C 1.294 0.898 -0.169
C 1.723 -0.410 -0.766
O 2.361 -1.208 -0.122
H -0.025 -1.691 1.006
H -1.768 -2.094 0.948
H -1.187 -0.863 2.100
H -0.351 1.764 1.081
H 0.145 1.389 -1.776
H 2.048 1.345 0.465
H 1.451 -0.595 -1.814

## CS(=O)(=O)[C@@H]1N[C@@H]1CCl, C4H8ClNO2S

Rotational constants (GHz): 2.000, 0.845, 0.704

17
CS(=O)(=O)[C@@H]1N[C@@H]1CCl C4H8ClNO2S
C -0.904 1.912 0.242
S -0.962 0.633 -0.966
O -1.841 -0.405 -0.499
O -1.184 1.237 -2.244
C 0.677 -0.039 -0.987
N 0.794 -1.478 -1.239
C 1.198 -0.949 0.065
C 0.450 -1.336 1.304
Cl 0.879 -0.228 2.644
H -1.892 2.368 0.235
H -0.676 1.487 1.215
H -0.154 2.638 -0.059
H 1.358 0.592 -1.543
H -0.138 -1.884 -1.160
H 2.273 -0.921 0.197
H -0.625 -1.296 1.171
H 0.749 -2.331 1.623

## CS(=O)(=O)[C@@H]1N[C@H]1CCl, C4H8ClNO2S

Rotational constants (GHz): 2.218, 0.698, 0.606

17
CS(=O)(=O)[C@@H]1N[C@H]1CCl C4H8ClNO2S
C 1.409 1.065 -1.424
S 0.156 -0.144 -1.704
O -1.070 0.532 -2.026
O 0.684 -1.144 -2.580
C -0.081 -0.863 -0.107
N -1.448 -1.233 0.255
C -0.834 -0.062 0.880
C -0.513 -0.203 2.333
Cl 0.879 0.839 2.746
H 2.296 0.566 -1.043
H 1.616 1.512 -2.393
H 1.042 1.808 -0.723
H 0.704 -1.545 0.190
H -2.078 -0.923 -0.481
H -1.176 0.912 0.552
H -1.343 0.110 2.958
H -0.245 -1.228 2.568